# Computed conformers (gas phase, atoms numbered as in the SMILES, hydrogens last, machine-learned potential, ±0.4 kJ/mol)

## C[P@@](CBr)[C@@H]1Cc2cnc(CO)cc2[C@H]1/C=N/O

{"conformer": "1", "shape": "C1-P2-C3-Br4 54°; C1-P2-C5-C6 -164°; N9-C10-C11-O12 -1°; C10-C11-O12-H30 1°; C14-C15-C16-N17 -120°; hydrogen bond O12-H···N9 1.97 Å", "energy_above_the_lowest_kj_per_mol": 0.0}
{"conformer": "2", "shape": "C1-P2-C3-Br4 55°; C1-P2-C5-C6 -169°; N9-C10-C11-O12 -1°; C10-C11-O12-H30 1°; C14-C15-C16-N17 -122°; hydrogen bond O12-H···N9 1.97 Å", "energy_above_the_lowest_kj_per_mol": 8.1}
{"conformer": "3", "shape": "C1-P2-C3-Br4 -72°; C1-P2-C5-C6 -167°; N9-C10-C11-O12 -1°; C10-C11-O12-H30 1°; C14-C15-C16-N17 -120°; hydrogen bond O12-H···N9 1.98 Å", "energy_above_the_lowest_kj_per_mol": 10.7}
{"conformer": "4", "shape": "C1-P2-C3-Br4 170°; C1-P2-C5-C6 78°; N9-C10-C11-O12 0°; C10-C11-O12-H30 0°; C14-C15-C16-N17 -119°; hydrogen bond O12-H···N9 1.97 Å", "energy_above_the_lowest_kj_per_mol": 10.8}

## N#CCOC(=O)O

{"conformer": "1", "shape": "C2-C3-O4-C5 79°; C3-O4-C5-O6 2°; O4-C5-O7-H10 180°", "energy_above_the_lowest_kj_per_mol": 0.0}
{"conformer": "2", "shape": "C2-C3-O4-C5 180°; C3-O4-C5-O6 0°; O4-C5-O7-H10 180°", "energy_above_the_lowest_kj_per_mol": 1.3}
{"conformer": "3", "shape": "C2-C3-O4-C5 -180°; C3-O4-C5-O6 0°; O4-C5-O7-H10 0°", "energy_above_the_lowest_kj_per_mol": 6.4}
{"conformer": "4", "shape": "C2-C3-O4-C5 84°; C3-O4-C5-O6 3°; O4-C5-O7-H10 2°", "energy_above_the_lowest_kj_per_mol": 6.7}
{"conformer": "5", "shape": "C2-C3-O4-C5 74°; C3-O4-C5-O6 -178°; O4-C5-O7-H10 -179°", "energy_above_the_lowest_kj_per_mol": 15.0}